## Calculated electron affinities of radicals (gas phase, 298.15 K, ±2 kJ/mol)

| radical | anion | electron affinity (kJ/mol) |
| --- | --- | --- |
| CSc1cncc(C[NH])c1 | CSc1cncc(C[NH-])c1 | 123 |
| CSc1cncc([N]C(C)=O)c1 | CSc1cncc([N-]C(C)=O)c1 | 291 |
| [CH2]C(=O)Nc1cncc(SC)c1 | [CH2-]C(=O)Nc1cncc(SC)c1 | 222 |
| CSc1cncc([O])c1 | CSc1cncc([O-])c1 | 258 |
| [CH2]C(=O)Oc1cncc(SC)c1 | [CH2-]C(=O)Oc1cncc(SC)c1 | 242 |
| [CH2]S(=O)(=O)c1cncc(SC)c1 | [CH2-]S(=O)(=O)c1cncc(SC)c1 | 255 |